Heats of reaction (computed, gas phase, 298.15 K, machine-learned potential, ±0.03 eV):

reaction	ΔH (eV)
CC(=O)N1C=CNC=C1 + Br (hydrogen bromide) -> CC(=O)N1C=CNCC1Br	-0.630
CC(C)N1C=CNC=C1 + Br (hydrogen bromide) -> CC(C)N1C=CNC(Br)C1	-0.777
CCN1C=CNC=C1 + C (methane) -> CC (ethane) + CN1C=CNC=C1	0.186
CON1C=CNC=C1 + O (water) -> CON1C=CNCC1O	-0.398
CP(C)N1C=CNC=C1 + BrBr (bromine) -> CP(C)N1C=CNC(Br)C1Br	-1.566
CS(=O)N1C=CNC=C1 + O (water) -> CS(=O)N1C=CNC(O)C1	-0.569
CSN1C=CNC=C1 + Cl (hydrogen chloride) -> CSN1C=CNCC1Cl	-0.643
FC(F)N1C=CNC=C1 + O (water) -> OC1CNC=CN1C(F)F	-0.588
N#CCN1C=CNC=C1 + C (methane) -> C#N (hydrogen cyanide) + CCN1C=CNC=C1	0.297
NC(=O)N1C=CNC=C1 + BrBr (bromine) -> NC(=O)N1C=CNC(Br)C1Br	-1.388
O=C(O)N1C=CNC=C1 + CN (methylamine) -> CNC(=O)N1C=CNC=C1 + O (water)	-0.173
OB(O)N1C=CNC=C1 + Cl (hydrogen chloride) -> OB(O)N1C=CNC(Cl)C1	-0.719